## Torsional energies (computed, gas phase, the rest relaxed at each angle, atoms numbered as in the SMILES, hydrogens last, machine-learned potential, ±0.4 kJ/mol)

### C/C=C/C=N

C2-C3-C4-N5 angle (degrees)	torsional energy (kJ/mol)
0	13
15	13
30	12
45	13
60	17
75	22
90	26
105	26
120	20
135	13
150	6
165	1
180	0
195	1
210	6
225	13
240	20
255	26
270	26
285	22
300	17
315	13
330	12
345	13

### N#CCN1C=CCC1

C2-C3-N4-C5 angle (degrees)	torsional energy (kJ/mol)
0	19
15	16
30	11
45	4
60	0
75	1
90	5
105	12
120	15
135	11
150	7
165	4
180	4
195	4
210	7
225	11
240	15
255	12
270	5
285	1
300	0
315	4
330	11
345	16